Reaction enthalpies from bond strengths, calculated (gas phase, 298.15 K, bond dissociation enthalpies in kJ/mol, ±2 kJ/mol):

C=CCC(=O)N=[N+]=[N-] + OO -> C=CO + [N-]=[N+]=NC(=O)CO; broken C-C in C=CCC(=O)N=[N+]=[N-] 399, O-O in OO 210; formed C-O in C=CO 459, C-O in [N-]=[N+]=NC(=O)CO 375; ΔH 609 - 834 = -225 kJ/mol

CC(C)CNS(=O)(=O)c1cccc(N(C)C)c1 + ClCl -> CC(C)Cl + CN(C)c1cccc(S(=O)(=O)NCCl)c1; broken C-C in CC(C)CNS(=O)(=O)c1cccc(N(C)C)c1 352, Cl-Cl in ClCl 242; formed C-Cl in CC(C)Cl 357, C-Cl in CN(C)c1cccc(S(=O)(=O)NCCl)c1 337; ΔH 594 - 694 = -100 kJ/mol

CSCNC(=O)C(N)C=O + S -> O=CS + CSCNC(=O)CN; broken C-C in CSCNC(=O)C(N)C=O 286, S-H in S 380; formed C-S in O=CS 309, C-H in CSCNC(=O)CN 346; ΔH 666 - 655 = 11 kJ/mol